Heats of reaction (computed, gas phase, 298.15 K, machine-learned potential, ±3 kJ/mol):

{"reaction": "COc1cccn1CO + chlorine, ClCl ⇌ COc1c(Cl)ccn1CO + hydrogen chloride, Cl", "type": "chlorination of the aromatic ring", "delta_h_kj_per_mol": -106, "delta_g_kj_per_mol": -106}
{"reaction": "COc1cccn1CO + nitric acid, O[N+](=O)[O-] ⇌ COc1cc([N+](=O)[O-])cn1CO + water, O", "type": "nitration of the aromatic ring with nitric acid", "delta_h_kj_per_mol": -132, "delta_g_kj_per_mol": -127}